## Enthalpies of isomers (computed, gas phase, 298.15 K)

### C12H16O3S (±0.3 kcal/mol)

| isomer | relative enthalpy (kcal/mol) |
| --- | --- |
| CS(=O)(=O)[C@@H]1CO[C@@H](Cc2ccccc2)C1 | 2.0 |
| CS(=O)(=O)[C@@H]1CO[C@H](Cc2ccccc2)C1 | 0.0 |

### C11H10FNO3 (±0.3 kcal/mol)

| isomer | relative enthalpy (kcal/mol) |
| --- | --- |
| CO[C@@H]1C(=O)NC(=O)[C@H]1c1ccc(F)cc1 | 0.0 |
| CO[C@@H]1C(=O)NC(=O)[C@@H]1c1ccc(F)cc1 | 1.7 |

### C12H13NO2S (±0.7 kcal/mol)

| isomer | relative enthalpy (kcal/mol) |
| --- | --- |
| N[C@@](O)(Cc1cccs1)Oc1ccccc1 | 0.0 |
| N[C@@](O)(COc1ccccc1)c1cccs1 | 6.8 |

### C17H21N3S (±0.3 kcal/mol)

| isomer | relative enthalpy (kcal/mol) |
| --- | --- |
| C=C[C@@H]1[C@@H](CSc2cnnc3ccccc23)C[C@H](C)[C@H]1N | 0.0 |
| C=C[C@@H]1[C@@H](CSc2cnnc3ccccc23)C[C@@H](C)[C@H]1N | 1.4 |
| C=C[C@@H]1[C@@H](CSc2cnnc3ccccc23)C[C@H](C)[C@@H]1N | 2.1 |
| C=C[C@@H]1[C@H](CSc2cnnc3ccccc23)C[C@@H](C)[C@@H]1N | 2.8 |

### C4H9NOS (±0.17 kcal/mol)

| isomer | relative enthalpy (kcal/mol) |
| --- | --- |
| CSC/C=N/CO | 0.0 |
| CSC/C=N\CO | 3.1 |

### C12H17NS (±0.6 kcal/mol)

| isomer | relative enthalpy (kcal/mol) |
| --- | --- |
| S[C@@H]1CCC[C@H](Cc2ccccn2)C1 | 3.2 |
| C[C@@H](c1cccnc1)[C@@H]1CCCSC1 | 8.6 |
| N[C@@H]1CCCC[C@H]1Sc1ccccc1 | 5.0 |
| c1ccc(SCC2CCCCC2)nc1 | 7.6 |
| C=C[C@@H]1CCCc2scc(N(C)C)c21 | 33.3 |
| c1ccc(SC[C@@H]2CCCCN2)cc1 | 13.7 |
| c1snc2c1CC[C@@H]1CCCC[C@H]1C2 | 0.0 |
| NC[C@@H]1CC[C@H]1SCc1ccccc1 | 29.0 |
| C(=N\C1CCCCCC1)/c1ccsc1 | 23.5 |
| Cc1ccc(N(C)C)c2c1CCCS2 | 14.8 |
| c1ccc(SC[C@@H]2CCCNC2)cc1 | 14.7 |

### C6H7BrO (±0.18 kcal/mol)

| isomer | relative enthalpy (kcal/mol) |
| --- | --- |
| C#CCCO/C=C/Br | 0.0 |
| C#CCCO/C=C\Br | 0.5 |

### C13H13F3O (±0.3 kcal/mol)

| isomer | relative enthalpy (kcal/mol) |
| --- | --- |
| O=C[C@@H]1CC[C@H](c2ccc(C(F)(F)F)cc2)C1 | 0.0 |
| O=C[C@@H]1CC[C@@H](c2ccc(C(F)(F)F)cc2)C1 | 0.9 |